Computed conformers (isolated molecules, atoms numbered as in the SMILES, hydrogens last, from a machine-learned potential, ±0.1 kcal/mol)

**N#C[C@@](N)(CF)CCCO**

{"conformer": "1", "shape": "C2-C3-N4-H11 -53°; C2-C3-C5-F6 -64°; C2-C3-C7-C8 61°; C3-C7-C8-C9 -180°; C7-C8-C9-O10 60°", "energy_above_the_lowest_kcal_per_mol": 0.00}
{"conformer": "2", "shape": "C2-C3-N4-H11 -58°; C2-C3-C5-F6 -65°; C2-C3-C7-C8 -55°; C3-C7-C8-C9 177°; C7-C8-C9-O10 62°", "energy_above_the_lowest_kcal_per_mol": 0.12}
{"conformer": "3", "shape": "C2-C3-N4-H11 63°; C2-C3-C5-F6 171°; C2-C3-C7-C8 42°; C3-C7-C8-C9 66°; C7-C8-C9-O10 -70°; hydrogen bond N4-H···O10 2.00 Å", "energy_above_the_lowest_kcal_per_mol": 0.89}
{"conformer": "4", "shape": "C2-C3-N4-H11 58°; C2-C3-C5-F6 -177°; C2-C3-C7-C8 59°; C3-C7-C8-C9 -179°; C7-C8-C9-O10 -62°", "energy_above_the_lowest_kcal_per_mol": 1.31}
{"conformer": "5", "shape": "C2-C3-N4-H11 62°; C2-C3-C5-F6 -65°; C2-C3-C7-C8 -56°; C3-C7-C8-C9 177°; C7-C8-C9-O10 -65°", "energy_above_the_lowest_kcal_per_mol": 1.74}

**CC(=O)Oc1cccc(Cc2ccco2)c1**

{"conformer": "1", "shape": "C1-C2-O4-C5 178°; C2-O4-C5-C6 115°; C8-C9-C10-C11 -110°; C9-C10-C11-C12 -6°", "energy_above_the_lowest_kcal_per_mol": 0.00}
{"conformer": "2", "shape": "C1-C2-O4-C5 177°; C2-O4-C5-C6 115°; C8-C9-C10-C11 -107°; C9-C10-C11-C12 -6°", "energy_above_the_lowest_kcal_per_mol": 0.02}
{"conformer": "3", "shape": "C1-C2-O4-C5 180°; C2-O4-C5-C6 118°; C8-C9-C10-C11 89°; C9-C10-C11-C12 -2°", "energy_above_the_lowest_kcal_per_mol": 0.47}
{"conformer": "4", "shape": "C1-C2-O4-C5 178°; C2-O4-C5-C6 61°; C8-C9-C10-C11 86°; C9-C10-C11-C12 -1°", "energy_above_the_lowest_kcal_per_mol": 0.57}
{"conformer": "5", "shape": "C1-C2-O4-C5 -180°; C2-O4-C5-C6 96°; C8-C9-C10-C11 86°; C9-C10-C11-C12 4°", "energy_above_the_lowest_kcal_per_mol": 0.62}

**CNC[C@@H](C)[C@@]1(CO)C[C@@H](Cl)C[C@@H](C(F)(F)F)C1**

{"conformer": "1", "shape": "C1-N2-C3-C4 -178°; N2-C3-C4-C5 73°; C3-C4-C6-C7 -170°; C4-C6-C7-O8 -57°; C6-C7-O8-H31 -179°; C4 on C6 equatorial; C7 on C6 axial; Cl11 on C10 equatorial; C14 on C13 equatorial", "energy_above_the_lowest_kcal_per_mol": 0.00}
{"conformer": "2", "shape": "C1-N2-C3-C4 -178°; N2-C3-C4-C5 71°; C3-C4-C6-C7 -172°; C4-C6-C7-O8 87°; C6-C7-O8-H31 -66°; C4 on C6 equatorial; C7 on C6 axial; Cl11 on C10 equatorial; C14 on C13 equatorial", "energy_above_the_lowest_kcal_per_mol": 0.88}
{"conformer": "3", "shape": "C1-N2-C3-C4 175°; N2-C3-C4-C5 -55°; C3-C4-C6-C7 -56°; C4-C6-C7-O8 -70°; C6-C7-O8-H31 166°; C4 on C6 equatorial; C7 on C6 axial; Cl11 on C10 equatorial; C14 on C13 equatorial", "energy_above_the_lowest_kcal_per_mol": 1.00}
{"conformer": "4", "shape": "C1-N2-C3-C4 -179°; N2-C3-C4-C5 70°; C3-C4-C6-C7 74°; C4-C6-C7-O8 -176°; C6-C7-O8-H31 178°; C4 on C6 equatorial; C7 on C6 axial; Cl11 on C10 equatorial; C14 on C13 equatorial", "energy_above_the_lowest_kcal_per_mol": 1.27}
{"conformer": "5", "shape": "C1-N2-C3-C4 -174°; N2-C3-C4-C5 156°; C3-C4-C6-C7 -178°; C4-C6-C7-O8 -53°; C6-C7-O8-H31 -174°; C4 on C6 equatorial; C7 on C6 axial; Cl11 on C10 equatorial; C14 on C13 equatorial", "energy_above_the_lowest_kcal_per_mol": 1.80}

**CNC[C@@H](C)[C@@]1(CO)C[C@@H](Cl)C[C@H](C(F)(F)F)C1**

{"conformer": "1", "shape": "C1-N2-C3-C4 -176°; N2-C3-C4-C5 73°; C3-C4-C6-C7 -76°; C4-C6-C7-O8 61°; C6-C7-O8-H31 178°; C4 on C6 axial; C7 on C6 equatorial; Cl11 on C10 axial; C14 on C13 equatorial", "energy_above_the_lowest_kcal_per_mol": 0.00}
{"conformer": "2", "shape": "C1-N2-C3-C4 99°; N2-C3-C4-C5 -62°; C3-C4-C6-C7 -80°; C4-C6-C7-O8 72°; C6-C7-O8-H31 -54°; hydrogen bond O8-H···N2 1.82 Å", "energy_above_the_lowest_kcal_per_mol": 0.55}
{"conformer": "3", "shape": "C1-N2-C3-C4 -177°; N2-C3-C4-C5 -178°; C3-C4-C6-C7 -42°; C4-C6-C7-O8 86°; C6-C7-O8-H31 -38°; hydrogen bond O8-H···N2 1.86 Å", "energy_above_the_lowest_kcal_per_mol": 1.25}
{"conformer": "4", "shape": "C1-N2-C3-C4 -70°; N2-C3-C4-C5 158°; C3-C4-C6-C7 58°; C4-C6-C7-O8 -74°; C6-C7-O8-H31 76°; hydrogen bond O8-H···N2 1.80 Å", "energy_above_the_lowest_kcal_per_mol": 2.35}